**Enthalpies of isomers, calculated (gas phase, 298.15 K)**

C14H11F3O (±0.3 kcal/mol):

isomer,ΔH relative to the lowest isomer listed (kcal/mol)
CC#C/C=C\C(=O)Cc1ccc(C(F)(F)F)cc1,1.2
CC#C/C=C/C(=O)Cc1ccc(C(F)(F)F)cc1,0.0

C11H18N4 (±0.2 kcal/mol):

isomer,ΔH relative to the lowest isomer listed (kcal/mol)
NN[C@H]1CCC[C@H]1CNc1cccnc1,0.6
NN[C@H]1CCC[C@@H]1CNc1cccnc1,0.0

C9H6N4O4 (±0.3 kcal/mol):

isomer,ΔH relative to the lowest isomer listed (kcal/mol)
O=C(Oc1ccccc1/C=N\O)c1nnno1,3.4
O=C(Oc1ccccc1/C=N/O)c1nnno1,0.0

C4H13NO2SSi (±0.4 kcal/mol):

isomer,ΔH relative to the lowest isomer listed (kcal/mol)
CN(C)C[SiH2]S(C)(=O)=O,52.8
CN(C)[SiH2]CS(C)(=O)=O,26.3
C[Si](C)(C)CS(N)(=O)=O,0.0

C8H12O4 (±0.2 kcal/mol):

isomer,ΔH relative to the lowest isomer listed (kcal/mol)
COC(=O)[C@H]1CCC[C@@H](C=O)O1,0.6
COC(=O)[C@H]1CCC[C@H](C=O)O1,0.0

C9H15N (±0.2 kcal/mol):

isomer,ΔH relative to the lowest isomer listed (kcal/mol)
CC(C)/C=C/C=C\C=C/N,1.3
CC(C)/C=C/C=C\C=C\N,1.0
CC(C)/C=C/C=C/C=C\N,0.1
CC(C)/C=C/C=C/C=C/N,0.0

C5H6F2O2S (±0.2 kcal/mol):

isomer,ΔH relative to the lowest isomer listed (kcal/mol)
COC(=O)[C@H]1S[C@H]1C(F)F,0.9
COC(=O)[C@H]1S[C@@H]1C(F)F,0.0

C10H15B (±0.5 kcal/mol):

isomer,ΔH relative to the lowest isomer listed (kcal/mol)
CC(C)BCc1ccccc1,17.5
CCCBc1ccc(C)cc1,11.7
CB(C)CCc1ccccc1,3.8
CB(C)Cc1ccc(C)cc1,0.0